## Conformers, computed (gas phase, atoms numbered as in the SMILES, hydrogens last, machine-learned potential, ±0.4 kJ/mol)

### CS[C@@H](CC(=O)O)OC(C)=O

conformer: shape | ΔE (kJ/mol)
1: C1-S2-C3-C4 142°; S2-C3-C4-C5 -175°; C3-C4-C5-O6 20°; C4-C5-O7-H18 -178°; S2-C3-O8-C9 86° | 0.0
2: C1-S2-C3-C4 -54°; S2-C3-C4-C5 -169°; C3-C4-C5-O6 15°; C4-C5-O7-H18 -178°; S2-C3-O8-C9 87° | 1.5
3: C1-S2-C3-C4 174°; S2-C3-C4-C5 -178°; C3-C4-C5-O6 -91°; C4-C5-O7-H18 -174°; S2-C3-O8-C9 143° | 3.1
4: C1-S2-C3-C4 -52°; S2-C3-C4-C5 -51°; C3-C4-C5-O6 119°; C4-C5-O7-H18 178°; S2-C3-O8-C9 151° | 3.4
5: C1-S2-C3-C4 -61°; S2-C3-C4-C5 -66°; C3-C4-C5-O6 -37°; C4-C5-O7-H18 178°; S2-C3-O8-C9 152° | 6.6

### CS[C@@H](CC(C)C)OC(C)=O

1: C1-S2-C3-C4 174°; S2-C3-C4-C5 -179°; C3-C4-C5-C6 61°; S2-C3-O8-C9 111°; C3-O8-C9-C10 -179° | 0.0
2: C1-S2-C3-C4 -55°; S2-C3-C4-C5 -176°; C3-C4-C5-C6 59°; S2-C3-O8-C9 92°; C3-O8-C9-C10 -174° | 3.3
3: C1-S2-C3-C4 179°; S2-C3-C4-C5 -155°; C3-C4-C5-C6 179°; S2-C3-O8-C9 106°; C3-O8-C9-C10 179° | 5.7
4: C1-S2-C3-C4 168°; S2-C3-C4-C5 50°; C3-C4-C5-C6 63°; S2-C3-O8-C9 154°; C3-O8-C9-C10 180° | 7.2
5: C1-S2-C3-C4 171°; S2-C3-C4-C5 -103°; C3-C4-C5-C6 -173°; S2-C3-O8-C9 160°; C3-O8-C9-C10 178° | 10.1

### CS[C@@H](CCc1ccccc1)OC(C)=O

1: C1-S2-C3-C4 172°; S2-C3-C4-C5 63°; C3-C4-C5-C6 73°; C4-C5-C6-C7 63°; S2-C3-O12-C13 162° | 0.0
2: C1-S2-C3-C4 168°; S2-C3-C4-C5 -65°; C3-C4-C5-C6 -54°; C4-C5-C6-C7 -68°; S2-C3-O12-C13 152° | 1.1
3: C1-S2-C3-C4 -55°; S2-C3-C4-C5 -59°; C3-C4-C5-C6 -57°; C4-C5-C6-C7 -67°; S2-C3-O12-C13 147° | 3.0
4: C1-S2-C3-C4 172°; S2-C3-C4-C5 -68°; C3-C4-C5-C6 -177°; C4-C5-C6-C7 89°; S2-C3-O12-C13 153° | 3.7
5: C1-S2-C3-C4 170°; S2-C3-C4-C5 61°; C3-C4-C5-C6 179°; C4-C5-C6-C7 -80°; S2-C3-O12-C13 152° | 4.5

### CS[C@@H](CS(C)(=O)=O)OC(C)=O

1: C1-S2-C3-C4 126°; S2-C3-C4-S5 -72°; C3-C4-S5-C6 92°; S2-C3-O9-C10 77°; C3-O9-C10-C11 -177° | 0.0
2: C1-S2-C3-C4 -54°; S2-C3-C4-S5 -170°; C3-C4-S5-C6 -84°; S2-C3-O9-C10 81°; C3-O9-C10-C11 -177° | 3.4
3: C1-S2-C3-C4 176°; S2-C3-C4-S5 -165°; C3-C4-S5-C6 -179°; S2-C3-O9-C10 115°; C3-O9-C10-C11 168° | 4.3
4: C1-S2-C3-C4 79°; S2-C3-C4-S5 -178°; C3-C4-S5-C6 59°; S2-C3-O9-C10 131°; C3-O9-C10-C11 173° | 5.9
5: C1-S2-C3-C4 -57°; S2-C3-C4-S5 -165°; C3-C4-S5-C6 173°; S2-C3-O9-C10 96°; C3-O9-C10-C11 175° | 8.6